Calculated isomers of C19H33N2PSi (isolated molecules, 298.15 K, machine-learned potential, ±1.4 kJ/mol)

| isomer | ΔH relative to the lowest isomer listed (kJ/mol) |
| --- | --- |
| C=C(CN)[C@@H]1CN[C@@H]([Si](C)(C)CCc2ccccc2P(C)C)C1 | 0.0 |
| C=C(CN)[C@@H]1CN[C@H]([Si](C)(C)CCc2ccccc2P(C)C)C1 | 1.8 |